Bond dissociation enthalpies (calculated, gas phase, 298.15 K, ±2 kJ/mol)

CC(=O)Oc1cc(C(C)=O)n[nH]1:

bond	radicals formed	bond dissociation enthalpy (kJ/mol)
C-O	acetyl radical, C[C]=O + CC(=O)c1cc([O])[nH]n1	285.7
C-C	CC(=O)Oc1cc([C]=O)n[nH]1 + methyl radical, [CH3]	367.3
C-H	[CH2]C(=O)c1cc(OC(C)=O)[nH]n1 + hydrogen atom, [H]	401.2
C-C	methyl radical, [CH3] + CC(=O)c1cc(O[C]=O)[nH]n1	406.5
C-H	[CH2]C(=O)Oc1cc(C(C)=O)n[nH]1 + hydrogen atom, [H]	410.8
N-H	CC(=O)OC1=CC(C(C)=O)=N[N]1 + hydrogen atom, [H]	434.1
C-C	CC(=O)Oc1c[c]n[nH]1 + acetyl radical, C[C]=O	435.9
C-O	CC([O])=O + CC(=O)c1c[c][nH]n1	443.1
C-H	CC(=O)Oc1[c]c(C(C)=O)n[nH]1 + hydrogen atom, [H]	514.8

phenyl phosphate, O=P(O)(O)Oc1ccccc1:

bond	radicals formed	bond dissociation enthalpy (kJ/mol)
O-P	O=[P](O)O + phenoxy radical, [O]c1ccccc1	382.3
C-O	[O]P(=O)(O)O + phenyl radical, [c]1ccccc1	445.4
C-H	O=P(O)(O)Oc1c[c]ccc1 + hydrogen atom, [H]	472.3
C-H	O=P(O)(O)Oc1cc[c]cc1 + hydrogen atom, [H]	474.6
C-H	O=P(O)(O)Oc1[c]cccc1 + hydrogen atom, [H]	481.6
O-H	[O]P(=O)(O)Oc1ccccc1 + hydrogen atom, [H]	482.6
O-P	O=[P](O)Oc1ccccc1 + hydroxyl radical, [OH]	515.6